Computed geometry (isolated molecules, Å, at the energy minimum)

NS(=O)(=O)[C@H]1C[C@H]2CCCC[C@H]2CCO1, C10H19NO3S

Rotational constants (GHz): 1.000, 0.362, 0.316

34
NS(=O)(=O)[C@H]1C[C@H]2CCCC[C@H]2CCO1 C10H19NO3S
N 1.3585 -2.9761 1.9917
S 0.3818 -1.9632 2.8200
O -0.7049 -2.7428 3.3094
O 1.2165 -1.2017 3.6918
C -0.3067 -0.8359 1.5924
C 0.7061 0.1497 1.0478
C 0.0677 1.3069 0.2691
C 1.1587 2.1532 -0.3978
C 1.7804 1.4578 -1.6076
C 0.7155 1.0605 -2.6246
C -0.3692 0.2018 -1.9805
C -0.9880 0.9269 -0.7867
C -2.2160 0.2224 -0.2016
C -2.0731 -1.2729 0.0504
O -0.7994 -1.6543 0.5630
H 2.2030 -2.5278 1.6676
H 0.8623 -3.4717 1.2637
H -1.1104 -0.3381 2.1441
H 1.3906 -0.4136 0.4101
H 1.2874 0.5669 1.8709
H -0.4421 1.9335 1.0092
H 0.7138 3.0963 -0.7272
H 1.9301 2.4049 0.3330
H 2.5160 2.1173 -2.0699
H 2.3244 0.5654 -1.2885
H 0.2570 1.9662 -3.0333
H 1.1705 0.5307 -3.4625
H 0.0559 -0.7515 -1.6587
H -1.1483 -0.0290 -2.7117
H -1.3529 1.8891 -1.1662
H -3.0594 0.3413 -0.8865
H -2.5055 0.7331 0.7200
H -2.8574 -1.6170 0.7303
H -2.1628 -1.8283 -0.8811

CC(=O)[C@]1(C(F)F)CC[C@@]2(NN)CC[C@@]2(B(O)OC(C)C)N1, C13H24BF2N3O3

Rotational constants (GHz): 0.334, 0.285, 0.210

46
CC(=O)[C@]1(C(F)F)CC[C@@]2(NN)CC[C@@]2(B(O)OC(C)C)N1 C13H24BF2N3O3
C -1.1729 0.2605 -2.9049
C 0.2126 0.0161 -2.3601
O 0.8607 -0.9519 -2.6828
C 0.8035 1.0642 -1.3867
C 1.4364 2.1840 -2.2131
F 2.2931 1.6929 -3.1398
F 0.4784 2.8741 -2.8984
C 1.9037 0.4242 -0.5233
C 2.0653 1.1820 0.7893
C 0.7781 1.0743 1.6065
N 0.7101 -0.0755 2.4999
N 1.7056 0.0122 3.5231
C 0.2706 2.3383 2.3253
C -1.1222 2.1222 1.6973
C -0.5178 1.0709 0.7276
B -1.3090 -0.3020 0.5791
O -2.6532 -0.4055 0.8146
O -0.6315 -1.3965 0.1520
C -1.2552 -2.6895 0.0317
C -1.9790 -2.7950 -1.2941
C -0.1470 -3.7113 0.1574
N -0.1652 1.7473 -0.5326
H -1.9148 0.1700 -2.1102
H -1.2488 1.2641 -3.3211
H -1.3845 -0.4791 -3.6707
H 1.9658 2.8917 -1.5779
H 2.8303 0.3923 -1.0942
H 1.6248 -0.6102 -0.3288
H 2.9064 0.7821 1.3588
H 2.2948 2.2310 0.5987
H 0.8229 -0.9223 1.9515
H 1.3471 -0.4701 4.3343
H 2.5629 -0.4512 3.2441
H 0.7562 3.2397 1.9603
H 0.3359 2.3003 3.4087
H -1.5822 2.9832 1.2142
H -1.8232 1.6848 2.4088
H -3.0218 0.4061 1.1666
H -1.9680 -2.7987 0.8508
H -2.4269 -3.7835 -1.3928
H -2.7726 -2.0532 -1.3608
H -1.2754 -2.6475 -2.1133
H 0.5796 -3.5648 -0.6414
H -0.5510 -4.7202 0.0827
H 0.3613 -3.6137 1.1159
H -0.9839 2.0330 -1.0521

C=CN1CCO[C@H](S)C1, C6H11NOS

Rotational constants (GHz): 2.426, 0.981, 0.827

20
C=CN1CCO[C@H](S)C1 C6H11NOS
C 2.2847 1.6087 0.6996
C 1.6069 0.9996 -0.2802
N 0.4900 0.1793 -0.1482
C -0.1290 0.1187 1.1640
C -1.1694 -0.9836 1.1826
O -2.1162 -0.8336 0.1366
C -1.5066 -0.7996 -1.1325
S -0.7613 -2.3844 -1.6457
C -0.5028 0.3405 -1.1982
H 3.1771 2.1610 0.4535
H 1.9925 1.5612 1.7370
H 1.9382 1.0981 -1.3070
H -0.5878 1.0839 1.4212
H 0.6356 -0.1057 1.9070
H -0.6825 -1.9586 1.0954
H -1.7384 -0.9549 2.1084
H -2.3141 -0.6278 -1.8400
H 0.4436 -2.1355 -1.1160
H -0.0052 0.3506 -2.1659
H -1.0554 1.2819 -1.0716